# Bonds broken and formed (computed, gas phase, 298.15 K, bond dissociation enthalpies in kcal/mol, from a machine-learned potential, ±0.6 kcal/mol)

Fc1ccc(-c2cccc(C[SiH3])c2)cc1 + chloromethane, CCl → Cc1cccc(C[SiH3])c1 + Fc1ccc(Cl)cc1
Broken: C-C in Fc1ccc(-c2cccc(C[SiH3])c2)cc1 118.8, C-Cl in chloromethane, CCl 83.6
Formed: C-C in Cc1cccc(C[SiH3])c1 103.1, C-Cl in Fc1ccc(Cl)cc1 97.0
ΔH = 202.4 - 200.1 = 2.3 kcal/mol

Fc1cccc(CCCl)c1 + hydrogen fluoride, F → Fc1cccc(CC(F)Cl)c1 + hydrogen, [H][H]
Broken: C-H in Fc1cccc(CCCl)c1 98.2, F-H in hydrogen fluoride, F 136.3
Formed: C-F in Fc1cccc(CC(F)Cl)c1 112.1, H-H in hydrogen, [H][H] 104.1
ΔH = 234.5 - 216.2 = 18.3 kcal/mol

Fc1cccc(CCc2ccccc2)c1 + chlorine, ClCl → hydrogen chloride, Cl + Fc1cccc(C(Cl)Cc2ccccc2)c1
Broken: H-C in Fc1cccc(CCc2ccccc2)c1 89.3, Cl-Cl in chlorine, ClCl 57.8
Formed: H-Cl in hydrogen chloride, Cl 103.0, C-Cl in Fc1cccc(C(Cl)Cc2ccccc2)c1 73.9
ΔH = 147.1 - 176.9 = -29.8 kcal/mol

N#CCc1cccc(CCC(=O)O)c1 + hydrogen sulfide, S → O=C(O)CCS + cyanomethylbenzene, N#CCc1ccccc1
Broken: C-C in N#CCc1cccc(CCC(=O)O)c1 103.1, S-H in hydrogen sulfide, S 90.9
Formed: C-S in O=C(O)CCS 75.3, C-H in cyanomethylbenzene, N#CCc1ccccc1 112.3
ΔH = 194.0 - 187.6 = 6.4 kcal/mol